**Computed conformers (gas phase, atoms numbered as in the SMILES, hydrogens last, ±0.1 kcal/mol)**

C=C[C@@H]1CCC(=O)[C@@H]([N+](=O)[O-])C1:

conformer  shape                                 relative energy (kcal/mol)
1          C1-C2-C3-C4 -121°; C6-C8-N9-O10 -21°  0.00
2          C1-C2-C3-C4 121°; C6-C8-N9-O10 163°   0.42
3          C1-C2-C3-C4 137°; C6-C8-N9-O10 87°    0.75
4          C1-C2-C3-C4 -120°; C6-C8-N9-O10 -91°  1.48

C=C[C@@H]1CCC(=O)[C@@H](c2ccccc2)C1:

conformer  shape                                  relative energy (kcal/mol)
1          C1-C2-C3-C4 -120°; C6-C8-C9-C10 135°   0.00
2          C1-C2-C3-C4 123°; C6-C8-C9-C10 137°    0.47
3          C1-C2-C3-C4 137°; C6-C8-C9-C10 56°     0.94
4          C1-C2-C3-C4 -120°; C6-C8-C9-C10 55°    1.51
5          C1-C2-C3-C4 -119°; C6-C8-C9-C10 -117°  2.55

CC(=O)[C@@H]1C[C@@H](C(F)(F)F)CCC1=O:

conformer  shape                                 relative energy (kcal/mol)
1          C1-C2-C4-C5 -159°; C5-C6-C7-F8 61°    0.00
2          C1-C2-C4-C5 -163°; C5-C6-C7-F8 -176°  1.78

CC(=O)[C@@H]1C[C@H](C(F)(F)F)CCC1=O:

conformer  shape                                relative energy (kcal/mol)
1          C1-C2-C4-C5 -166°; C5-C6-C7-F8 -62°  0.00
2          C1-C2-C4-C5 51°; C5-C6-C7-F8 179°    1.01
3          C1-C2-C4-C5 72°; C5-C6-C7-F8 59°     1.36
4          C1-C2-C4-C5 -155°; C5-C6-C7-F8 -58°  1.79
5          C1-C2-C4-C5 -158°; C5-C6-C7-F8 53°   2.48

CC(=O)[C@@H]1C[C@@H](C)CCC1=O:

conformer  shape              relative energy (kcal/mol)
1          C1-C2-C4-C5 -176°  0.00
2          C1-C2-C4-C5 -99°   0.75
3          C1-C2-C4-C5 -166°  1.51
4          C1-C2-C4-C5 52°    2.40
5          C1-C2-C4-C5 -178°  3.14

CC(=O)[C@@H]1C[C@@H](C=O)CCC1=O:

conformer  shape                                 relative energy (kcal/mol)
1          C1-C2-C4-C5 -158°; C5-C6-C7-O8 1°     0.00
2          C1-C2-C4-C5 -172°; C5-C6-C7-O8 123°   0.05
3          C1-C2-C4-C5 -164°; C5-C6-C7-O8 0°     0.14
4          C1-C2-C4-C5 -168°; C5-C6-C7-O8 128°   0.19
5          C1-C2-C4-C5 -175°; C5-C6-C7-O8 -131°  1.49